Calculated vibrations (gas phase, harmonic)

**C=C[C@@H](OC/C=C/C(F)(F)F)c1ccco1, C11H11F3O2**

Harmonic vibrations (cm^-1): 15, 29, 45, 59, 65, 87, 103, 139, 196, 200, 207, 231, 316, 375, 404, 404, 433, 470, 556, 568, 580, 610, 652, 711, 747, 757, 798, 811, 826, 881, 883, 899, 933, 949, 967, 982, 990, 1015, 1030, 1047, 1063, 1100, 1155, 1170, 1174, 1184, 1195, 1238, 1272, 1275, 1296, 1304, 1320, 1326, 1338, 1354, 1424, 1431, 1467, 1505, 1546, 1637, 1699, 1746, 2974, 3007, 3013, 3147, 3180, 3185, 3221, 3242, 3256, 3268, 3293
Zero-point energy: 532.2 kJ/mol
Entropy at 298.15 K (vibrations below 60 cm^-1 counted as 60): 533.4 J/(mol K)
Rotational constants (GHz): 0.919, 0.215, 0.194

**C=C[C@@H](OC/C=C\C(F)(F)F)c1ccco1, C11H11F3O2**

Harmonic vibrations (cm^-1): 19, 28, 45, 69, 77, 84, 128, 133, 169, 224, 261, 302, 329, 337, 397, 457, 464, 476, 534, 562, 598, 608, 640, 715, 723, 738, 754, 799, 826, 838, 882, 897, 919, 948, 953, 974, 999, 1013, 1019, 1032, 1061, 1100, 1129, 1166, 1180, 1184, 1193, 1240, 1242, 1272, 1294, 1297, 1313, 1330, 1345, 1388, 1425, 1445, 1466, 1484, 1544, 1638, 1699, 1715, 3011, 3038, 3093, 3148, 3180, 3182, 3217, 3242, 3258, 3269, 3291
Zero-point energy: 532.7 kJ/mol
Entropy at 298.15 K (vibrations below 60 cm^-1 counted as 60): 522.9 J/(mol K)
Rotational constants (GHz): 0.872, 0.348, 0.292

**C=C[C@@H](OC/C=C/C(F)F)C(F)F, C8H10F4O**

Harmonic vibrations (cm^-1): 24, 27, 48, 74, 82, 106, 146, 157, 210, 241, 282, 342, 366, 398, 407, 465, 504, 536, 582, 621, 640, 791, 838, 886, 966, 977, 987, 1008, 1024, 1035, 1061, 1089, 1120, 1144, 1153, 1172, 1185, 1206, 1263, 1310, 1312, 1322, 1342, 1352, 1375, 1395, 1406, 1420, 1433, 1472, 1500, 1693, 1734, 3023, 3042, 3103, 3109, 3112, 3143, 3149, 3174, 3179, 3239
Zero-point energy: 457.6 kJ/mol
Entropy at 298.15 K (vibrations below 60 cm^-1 counted as 60): 495.5 J/(mol K)
Rotational constants (GHz): 1.413, 0.323, 0.305

**C=C[C@@H](OC/C=C/C(F)F)[S@](C)=O, C8H12F2O2S**

Harmonic vibrations (cm^-1): 35, 38, 52, 73, 110, 120, 153, 176, 183, 200, 220, 240, 284, 308, 340, 369, 439, 482, 514, 546, 593, 641, 690, 706, 790, 827, 911, 938, 960, 963, 974, 996, 1004, 1022, 1027, 1060, 1093, 1098, 1129, 1176, 1186, 1227, 1287, 1307, 1318, 1322, 1329, 1382, 1391, 1406, 1426, 1448, 1455, 1467, 1504, 1686, 1738, 3014, 3054, 3057, 3086, 3102, 3158, 3164, 3166, 3171, 3175, 3191, 3257
Zero-point energy: 508.1 kJ/mol
Entropy at 298.15 K (vibrations below 60 cm^-1 counted as 60): 512.8 J/(mol K)
Rotational constants (GHz): 1.343, 0.317, 0.278

**C=C[C@@H](OC/C=C\C(F)F)[S@@](C)=O, C8H12F2O2S**

Harmonic vibrations (cm^-1): 34, 52, 66, 75, 82, 112, 159, 186, 203, 211, 264, 278, 303, 308, 378, 388, 418, 435, 473, 508, 577, 616, 642, 700, 792, 800, 930, 951, 960, 968, 978, 1003, 1013, 1018, 1020, 1063, 1071, 1115, 1144, 1163, 1184, 1232, 1259, 1302, 1314, 1334, 1355, 1371, 1391, 1410, 1459, 1466, 1474, 1475, 1529, 1691, 1720, 3043, 3047, 3095, 3143, 3146, 3153, 3159, 3166, 3167, 3177, 3185, 3242
Zero-point energy: 509.3 kJ/mol
Entropy at 298.15 K (vibrations below 60 cm^-1 counted as 60): 509.0 J/(mol K)
Rotational constants (GHz): 0.903, 0.491, 0.441

**C=C[C@@H](OC/C=C\C(F)F)[S@](C)=O, C8H12F2O2S**

Harmonic vibrations (cm^-1): 13, 45, 54, 69, 83, 120, 156, 184, 198, 213, 248, 262, 292, 335, 340, 398, 433, 485, 501, 534, 574, 618, 654, 693, 786, 793, 924, 956, 961, 968, 985, 988, 1015, 1019, 1029, 1074, 1083, 1094, 1130, 1153, 1176, 1240, 1259, 1310, 1321, 1332, 1370, 1384, 1395, 1419, 1448, 1457, 1462, 1474, 1521, 1688, 1724, 3014, 3054, 3083, 3135, 3150, 3161, 3161, 3162, 3169, 3176, 3184, 3260
Zero-point energy: 509.3 kJ/mol
Entropy at 298.15 K (vibrations below 60 cm^-1 counted as 60): 510.8 J/(mol K)
Rotational constants (GHz): 1.080, 0.415, 0.360